Computed geometry and vibrations (isolated molecules, Å, at the energy minimum)

CC(C)[C@H]1COC[C@H]2CC[C@H](NC(=O)Nc3cccnc3)[C@@H]21, C17H25N3O2

47
C17H25N3O2
C -1.055 -0.278 1.489
C -0.356 -2.452 3.298
O 0.098 0.307 -2.279
C -2.298 1.886 1.066
C 2.212 2.288 -2.280
C 2.844 4.469 -3.795
C -0.622 -1.637 0.967
H -0.531 -1.651 -1.224
H -3.141 -1.242 -0.175
C -1.629 -0.509 2.891
H -3.908 0.314 -0.449
O -0.711 -1.159 3.759
H 1.851 -0.641 0.166
H -1.479 0.584 -0.404
H 1.805 -3.114 -0.604
H -3.910 -0.385 1.164
H -2.919 1.862 1.962
C 1.306 2.702 -3.254
C 0.309 -2.347 1.945
C 3.397 3.018 -2.133
H 1.214 -1.740 2.075
C 1.011 0.262 -1.473
H -1.512 -2.274 0.876
H 0.385 2.166 -3.402
C 0.128 -1.755 -0.367
C -3.311 -0.258 0.261
C 0.766 -3.168 -0.284
H 0.261 -3.858 -0.957
H 0.968 4.164 -4.784
C -2.005 0.480 0.548
H -0.171 -4.339 1.304
H -2.832 2.465 0.313
H 2.772 1.039 -0.769
H 4.120 2.717 -1.380
H -1.253 -3.083 3.221
H 1.556 -4.113 1.549
H -1.377 2.418 1.307
C 0.650 -3.627 1.191
C 1.643 3.813 -4.017
H 3.122 5.335 -4.380
N 1.137 -0.724 -0.536
H -2.545 -1.109 2.824
H -1.871 0.433 3.378
H 0.300 -2.876 4.056
H -0.159 0.341 1.615
N 3.717 4.081 -2.861
N 2.024 1.199 -1.421

Harmonic vibrations (cm^-1): 13, 14, 25, 34, 47, 72, 87, 100, 140, 159, 176, 218, 227, 238, 240, 250, 264, 278, 320, 338, 348, 354, 399, 413, 419, 427, 454, 474, 499, 511, 555, 573, 603, 643, 656, 712, 721, 765, 782, 818, 819, 840, 845, 882, 914, 915, 930, 938, 945, 956, 958, 973, 990, 998, 1005, 1018, 1025, 1036, 1049, 1067, 1090, 1113, 1117, 1129, 1141, 1148, 1163, 1171, 1195, 1208, 1215, 1218, 1224, 1237, 1250, 1266, 1276, 1294, 1304, 1310, 1322, 1325, 1326, 1344, 1349, 1360, 1367, 1377, 1384, 1392, 1402, 1410, 1422, 1424, 1426, 1442, 1491, 1493, 1500, 1505, 1507, 1513, 1516, 1518, 1520, 1545, 1573, 1632, 1639, 1754, 2966, 2981, 2986, 2994, 3012, 3028, 3034, 3042, 3050, 3067, 3097, 3099, 3100, 3106, 3110, 3111, 3116, 3119, 3128, 3130, 3182, 3204, 3257, 3625, 3635
Zero-point energy: 1074 kJ/mol
Entropy at 298.15 K (vibrations below 60 cm^-1 counted as 60): 627.3 J/(mol K)
Rotational constants (GHz): 0.510, 0.142, 0.130

CC(C)[C@H]1COCO[C@H]1N(C)c1nc2c(o1)NCN2, C12H20N4O3

39
C12H20N4O3
H 0.030 -1.318 -1.525
N 1.023 0.323 -0.809
C -2.590 -0.667 -1.419
C 1.404 1.711 -1.023
C 3.504 -2.189 3.340
H -2.468 -1.749 -1.555
C 1.552 -0.359 0.229
O -0.328 0.353 -2.665
C -1.711 1.237 0.094
H 3.484 -2.248 4.425
H -1.468 0.255 -4.317
O 2.678 0.169 0.796
C 2.175 -1.834 1.569
H -3.563 -0.488 -0.969
H 4.305 -2.828 2.944
H -1.311 -0.844 0.268
H 4.699 -0.582 2.857
H -0.783 1.513 0.603
C -2.782 1.115 1.175
C -0.174 -0.248 -1.396
C 3.106 -0.866 1.609
C -1.405 -0.235 -3.352
H -2.894 2.061 1.706
H -2.182 3.295 -0.333
H -3.754 0.869 0.746
H -3.028 2.144 -1.370
H 2.487 1.783 -1.033
H -1.332 2.487 -1.656
C -2.079 2.356 -0.878
N 1.161 -1.525 0.683
N 3.708 -0.785 2.883
C -1.452 -0.133 -0.550
H -1.209 -1.312 -3.467
H 1.019 2.019 -1.987
O -2.618 -0.043 -2.698
N 2.200 -2.578 2.757
H 2.107 -3.579 2.659
H 1.016 2.373 -0.246
H -2.527 0.346 1.904

Harmonic vibrations (cm^-1): 27, 56, 74, 79, 102, 132, 140, 160, 191, 198, 232, 240, 256, 263, 280, 287, 295, 330, 354, 377, 386, 417, 439, 461, 575, 593, 604, 629, 655, 705, 721, 734, 772, 808, 825, 860, 895, 911, 928, 936, 948, 964, 976, 995, 1000, 1036, 1045, 1058, 1082, 1097, 1115, 1130, 1147, 1158, 1159, 1176, 1190, 1223, 1228, 1243, 1277, 1296, 1309, 1314, 1328, 1332, 1350, 1364, 1373, 1389, 1393, 1402, 1409, 1415, 1421, 1428, 1437, 1443, 1461, 1484, 1493, 1498, 1502, 1509, 1516, 1518, 1524, 1525, 1535, 1639, 1679, 2951, 2958, 2990, 2998, 3029, 3031, 3036, 3039, 3048, 3102, 3110, 3112, 3115, 3125, 3127, 3137, 3153, 3188, 3519, 3551
Zero-point energy: 878 kJ/mol
Entropy at 298.15 K (vibrations below 60 cm^-1 counted as 60): 559.7 J/(mol K)
Rotational constants (GHz): 0.776, 0.211, 0.205